Bonds broken and formed (calculated, gas phase, 298.15 K, bond dissociation enthalpies in kcal/mol, from a machine-learned potential, ±0.5 kcal/mol):

Cc1cocc1Cl + ClCl → Cc1coc(Cl)c1Cl + Cl: ΔH -26.2 kcal/mol
  broken: C-H in Cc1cocc1Cl 121.3, Cl-Cl in ClCl 57.8
  formed: C-Cl in Cc1coc(Cl)c1Cl 102.3, H-Cl in Cl 103.0

CC(=O)OCCCN + CCl → CCOC(C)=O + NCCCl: ΔH -2.7 kcal/mol
  broken: C-C in CC(=O)OCCCN 89.9, C-Cl in CCl 83.6
  formed: C-C in CCOC(C)=O 90.2, C-Cl in NCCCl 86.0

CC(C)C1C(C)C1F + ClCl → CC(C)Cl + CC1C(F)C1Cl: ΔH -21.2 kcal/mol
  broken: C-C in CC(C)C1C(C)C1F 96.7, Cl-Cl in ClCl 57.8
  formed: C-Cl in CC(C)Cl 85.3, C-Cl in CC1C(F)C1Cl 90.4

Cc1nc(CN)co1 + Br → CBr + NCc1cocn1: ΔH 11.8 kcal/mol
  broken: C-C in Cc1nc(CN)co1 113.4, Br-H in Br 87.2
  formed: C-Br in CBr 70.2, C-H in NCc1cocn1 118.6